Effects of one substituent, calculated (gas phase, 298.15 K, from a machine-learned potential, ±2 kJ/mol)

Bond dissociation enthalpy

substituent: molecule | product | bond dissociation enthalpy (kJ/mol)
methoxy: COc1ncccc1O | COc1nc[c]cc1O + [H] | 477.7
isopropyl: CC(C)c1ncccc1O | CC(C)c1nc[c]cc1O + [H] | 473.3
methylsulfonyl: CS(=O)(=O)c1ncccc1O | CS(=O)(=O)c1nc[c]cc1O + [H] | 474.1
ethyl: CCc1ncccc1O | CCc1nc[c]cc1O + [H] | 473.3
acetyl: CC(=O)c1ncccc1O | CC(=O)c1nc[c]cc1O + [H] | 472.1
fluoro: Oc1cccnc1F | Oc1c[c]cnc1F + [H] | 478.5
trifluoromethyl: Oc1cccnc1C(F)(F)F | Oc1c[c]cnc1C(F)(F)F + [H] | 474.7
bromo: Oc1cccnc1Br | Oc1c[c]cnc1Br + [H] | 476.2

Deprotonation enthalpy

substituent: molecule | product | deprotonation enthalpy (kJ/mol)
amino: CCCC(=O)OCN | CC[CH-]C(=O)OCN | 1551.6
mercapto: CCCC(=O)OCS | CC[CH-]C(=O)OCS | 1522.3
isopropyl: CCCC(=O)OCC(C)C | CC[CH-]C(=O)OCC(C)C | 1548.7
acetyl: CCCC(=O)OCC(C)=O | CC[CH-]C(=O)OCC(C)=O | 1512.8
nitro: CCCC(=O)OC[N+](=O)[O-] | CC[CH-]C(=O)OC[N+](=O)[O-] | 1488.8
H: CCCC(=O)OC | CC[CH-]C(=O)OC | 1558.7
cyclopropyl: CCCC(=O)OCC1CC1 | CC[CH-]C(=O)OCC1CC1 | 1549.8
cyano: CCCC(=O)OCC#N | CC[CH-]C(=O)OCC#N | 1500.4